Conformers (calculated, isolated molecules, atoms numbered as in the SMILES, hydrogens last, ±0.1 kcal/mol)

NS(=O)(=O)[C@@H]1C[C@](Cl)(CCc2ccccc2)C[C@H]1OC(F)(F)F:

conformer: shape, relative energy (kcal/mol)
- 1: H24-N1-S2-O3 -5°; N1-S2-C5-C6 -179°; C6-C7-C9-C10 58°; C7-C9-C10-C11 179°; C9-C10-C11-C12 -82°, 0.00
- 2: H24-N1-S2-O3 6°; N1-S2-C5-C6 63°; C6-C7-C9-C10 173°; C7-C9-C10-C11 62°; C9-C10-C11-C12 66°, 0.89
- 3: H24-N1-S2-O3 135°; N1-S2-C5-C6 -63°; C6-C7-C9-C10 -176°; C7-C9-C10-C11 180°; C9-C10-C11-C12 -95°, 0.99
- 4: H24-N1-S2-O3 135°; N1-S2-C5-C6 -62°; C6-C7-C9-C10 58°; C7-C9-C10-C11 179°; C9-C10-C11-C12 95°, 1.07

COc1c(C(F)(F)F)c(NN)nc2nsnc12:

- 1: C1-O2-C3-C4 173°; C3-C4-C5-F6 -177°; C4-C9-N10-N11 -175°; C9-N10-N11-H22 42°, 0.00
- 2: C1-O2-C3-C4 159°; C3-C4-C5-F6 80°; C4-C9-N10-N11 47°; C9-N10-N11-H22 98°, 5.88
- 3: C1-O2-C3-C4 -163°; C3-C4-C5-F6 -87°; C4-C9-N10-N11 -46°; C9-N10-N11-H22 94°, 5.90

CCO[C@@]1(O)[C@H](OC(=O)C2CCNCC2)CCC[C@]1(Cl)[N+](=O)[O-]:

- 1: C1-C2-O3-C4 -177°; C2-O3-C4-O5 -41°; O3-C4-O5-H29 -147°; C4-C6-O7-C8 151°; C6-O7-C8-O9 2°; O3 on C4 axial; O5 on C4 equatorial; O7 on C6 axial; Cl20 on C19 equatorial; N21 on C19 axial; C8 on C10 equatorial; hydrogen bond O5-H···O23 1.84 Å, 0.00
- 2: C1-C2-O3-C4 167°; C2-O3-C4-O5 -66°; O3-C4-O5-H29 -65°; C4-C6-O7-C8 142°; C6-O7-C8-O9 0°; hydrogen bond O5-H···O22 1.89 Å, 5.21
- 3: C1-C2-O3-C4 -151°; C2-O3-C4-O5 47°; O3-C4-O5-H29 78°; C4-C6-O7-C8 84°; C6-O7-C8-O9 -6°; hydrogen bond O5-H···O9 1.91 Å, 7.75